Computed bond lengths and angles (isolated molecules, atoms numbered as in the SMILES, hydrogens last)

Cc1nnsc1NCc1noc(SCCO)n1:

| bond | length (Å) |
| --- | --- |
| C1-C2 | 1.492 |
| C2:N3 | 1.361 |
| N3:N4 | 1.290 |
| N4:S5 | 1.683 |
| S5:C6 | 1.699 |
| C6-N7 | 1.388 |
| N7-C8 | 1.464 |
| C8-C9 | 1.497 |
| C9:N10 | 1.302 |
| N10:O11 | 1.412 |
| O11:C12 | 1.338 |
| C12-S13 | 1.728 |
| S13-C14 | 1.814 |
| C14-C15 | 1.524 |
| C15-O16 | 1.407 |
| C12:N17 | 1.299 |
| C6:C2 | 1.378 |
| N17:C9 | 1.374 |

| angle | value (degrees) |
| --- | --- |
| C1-C2-N3 | 120.8 |
| C1-C2-C6 | 126.1 |
| N3-C2-C6 | 113.1 |
| C2-N3-N4 | 115.2 |
| N3-N4-S5 | 110.8 |
| N4-S5-C6 | 93.0 |
| S5-C6-N7 | 124.6 |
| S5-C6-C2 | 107.8 |
| N7-C6-C2 | 127.6 |
| C6-N7-C8 | 116.5 |
| N7-C8-C9 | 112.2 |
| C8-C9-N10 | 122.6 |
| C8-C9-N17 | 122.2 |
| N10-C9-N17 | 115.2 |

CO[C@@H](Br)[C@@H](C)c1ccnc2c(F)ncnc12:

| bond | length (Å) |
| --- | --- |
| C1-O2 | 1.420 |
| O2-C3 | 1.368 |
| C3-Br4 | 2.000 |
| C3-C5 | 1.525 |
| C5-C6 | 1.521 |
| C5-C7 | 1.512 |
| C7:C8 | 1.372 |
| C8:C9 | 1.414 |
| C9:N10 | 1.314 |
| N10:C11 | 1.353 |
| C11:C12 | 1.421 |
| C12-F13 | 1.316 |
| C12:N14 | 1.291 |
| N14:C15 | 1.361 |
| C15:N16 | 1.307 |
| N16:C17 | 1.365 |
| C17:C7 | 1.423 |
| C17:C11 | 1.407 |

| angle | value (degrees) |
| --- | --- |
| C1-O2-C3 | 114.1 |
| O2-C3-Br4 | 111.3 |
| O2-C3-C5 | 109.7 |
| Br4-C3-C5 | 109.3 |
| C3-C5-C6 | 112.4 |
| C3-C5-C7 | 107.4 |
| C6-C5-C7 | 113.4 |
| C5-C7-C8 | 123.9 |
| C5-C7-C17 | 119.7 |
| C8-C7-C17 | 116.4 |
| C7-C8-C9 | 120.6 |
| C8-C9-N10 | 124.4 |
| C9-N10-C11 | 115.6 |
| N10-C11-C12 | 120.7 |

C[C@@H](c1cccc(/C=N/O)c1)N1CC[C@@H](O)[C@@H]1Br:

| bond | length (Å) |
| --- | --- |
| C1-C2 | 1.523 |
| C2-C3 | 1.512 |
| C3:C4 | 1.395 |
| C4:C5 | 1.390 |
| C5:C6 | 1.389 |
| C6:C7 | 1.396 |
| C7-C8 | 1.464 |
| C8=N9 | 1.277 |
| N9-O10 | 1.397 |
| C7:C11 | 1.396 |
| C2-N12 | 1.458 |
| N12-C13 | 1.470 |
| C13-C14 | 1.538 |
| C14-C15 | 1.534 |
| C15-O16 | 1.417 |
| C15-C17 | 1.519 |
| C17-Br18 | 2.064 |
| C11:C3 | 1.389 |
| C17-N12 | 1.393 |

| angle | value (degrees) |
| --- | --- |
| C1-C2-C3 | 110.7 |
| C1-C2-N12 | 111.5 |
| C3-C2-N12 | 109.5 |
| C2-C3-C4 | 120.5 |
| C2-C3-C11 | 120.1 |
| C4-C3-C11 | 119.4 |
| C3-C4-C5 | 120.4 |
| C4-C5-C6 | 120.0 |
| C5-C6-C7 | 120.2 |
| C6-C7-C8 | 118.9 |
| C6-C7-C11 | 119.4 |
| C8-C7-C11 | 121.8 |
| C7-C8-N9 | 120.9 |
| C8-N9-O10 | 110.4 |

C[C@@H](c1cccc(/C=N/O)c1)N1CC[C@H](O)[C@H]1Br:

| bond | length (Å) |
| --- | --- |
| C1-C2 | 1.524 |
| C2-C3 | 1.511 |
| C3:C4 | 1.400 |
| C4:C5 | 1.386 |
| C5:C6 | 1.392 |
| C6:C7 | 1.393 |
| C7-C8 | 1.463 |
| C8=N9 | 1.277 |
| N9-O10 | 1.397 |
| C7:C11 | 1.401 |
| C2-N12 | 1.462 |
| N12-C13 | 1.470 |
| C13-C14 | 1.539 |
| C14-C15 | 1.535 |
| C15-O16 | 1.417 |
| C15-C17 | 1.518 |
| C17-Br18 | 2.053 |
| C11:C3 | 1.386 |
| C17-N12 | 1.400 |

| angle | value (degrees) |
| --- | --- |
| C1-C2-C3 | 111.0 |
| C1-C2-N12 | 110.6 |
| C3-C2-N12 | 110.0 |
| C2-C3-C4 | 120.4 |
| C2-C3-C11 | 120.1 |
| C4-C3-C11 | 119.4 |
| C3-C4-C5 | 120.3 |
| C4-C5-C6 | 120.0 |
| C5-C6-C7 | 120.3 |
| C6-C7-C8 | 118.8 |
| C6-C7-C11 | 119.3 |
| C8-C7-C11 | 121.9 |
| C7-C8-N9 | 121.0 |
| C8-N9-O10 | 110.4 |